Calculated positions (Å), a relaxed molecule. Atoms in no particular order

21
C7H11NOS
H 2.285 0.002 -1.964
H 2.111 1.898 1.393
C -1.221 -0.314 2.505
H 2.248 -0.107 -0.196
H 1.524 3.488 0.873
H -1.947 0.679 -0.446
N 0.963 -2.101 -0.734
C 1.466 2.418 0.689
C -2.122 -0.300 -0.004
H 0.527 -3.000 -0.557
S 2.024 2.142 -1.003
H -1.791 -1.303 -1.874
O 0.402 0.079 -1.096
C 0.072 -1.208 -0.874
C 1.803 0.376 -1.063
H -0.856 -0.327 3.502
H -3.197 -0.479 -0.017
C -1.646 -0.295 1.378
H -1.657 -2.365 -0.472
C -1.423 -1.370 -0.849
H 0.437 2.085 0.811

SMILES: C#CCCC(=N)OCSC